Effects of one substituent, computed (gas phase, 298.15 K, from a machine-learned potential, ±1.9 kJ/mol)

**Bond dissociation enthalpy**

substituent	molecule	product	bond dissociation enthalpy (kJ/mol)
H	CC(Br)CN	[CH2]C(C)Br + [NH2]	354
isopropyl	CC(C)CC(Br)CN	[CH2]C(Br)CC(C)C + [NH2]	354
fluoro	NCC(Br)CF	[NH2] + [CH2]C(Br)CF	356
propynyl	CC#CCC(Br)CN	[CH2]C(Br)CC#CC + [NH2]	356
dimethylamino	CN(C)CC(Br)CN	[CH2]C(Br)CN(C)C + [NH2]	356
2-oxopropyl	CC(=O)CCC(Br)CN	[CH2]C(Br)CCC(C)=O + [NH2]	357
methoxycarbonyl	COC(=O)CC(Br)CN	[CH2]C(Br)CC(=O)OC + [NH2]	357

substituent	molecule	product	bond dissociation enthalpy (kJ/mol)
methyl	CCC(C)ON=O	[CH2]C(CC)ON=O + [H]	430
hydroxy	CC(CO)ON=O	[CH2]C(CO)ON=O + [H]	430
acetamido	CC(=O)NCC(C)ON=O	[CH2]C(CNC(C)=O)ON=O + [H]	430
vinyl	C=CCC(C)ON=O	[CH2]C(CC=C)ON=O + [H]	430
H	CC(C)ON=O	[CH2]C(C)ON=O + [H]	431
acetoxy	CC(=O)OCC(C)ON=O	[CH2]C(COC(C)=O)ON=O + [H]	431
ethyl	CCCC(C)ON=O	[CH2]C(CCC)ON=O + [H]	432
cyano	CC(CC#N)ON=O	[CH2]C(CC#N)ON=O + [H]	432

**Diels-Alder reaction with 1,3-butadiene with C=CC=C**

substituent	molecule	product	reaction enthalpy (kJ/mol)
cyano	C=CC(C#N)N=C=O	N#CC(N=C=O)C1CC=CCC1	-179
fluoro	C=CC(F)N=C=O	O=C=NC(F)C1CC=CCC1	-178
ethynyl	C#CC(C=C)N=C=O	C#CC(N=C=O)C1CC=CCC1	-178
propynyl	C=CC(C#CC)N=C=O	CC#CC(N=C=O)C1CC=CCC1	-178
bromo	C=CC(Br)N=C=O	O=C=NC(Br)C1CC=CCC1	-175
methoxycarbonyl	C=CC(N=C=O)C(=O)OC	COC(=O)C(N=C=O)C1CC=CCC1	-175
H	C=CCN=C=O	O=C=NCC1CC=CCC1	-174
4-cyanophenyl	C=CC(N=C=O)c1ccc(C#N)cc1	N#Cc1ccc(C(N=C=O)C2CC=CCC2)cc1	-173
4-fluorophenyl	C=CC(N=C=O)c1ccc(F)cc1	O=C=NC(c1ccc(F)cc1)C1CC=CCC1	-173
4-aminophenyl	C=CC(N=C=O)c1ccc(N)cc1	Nc1ccc(C(N=C=O)C2CC=CCC2)cc1	-173
hydroxy	C=CC(O)N=C=O	O=C=NC(O)C1CC=CCC1	-173
acetamido	C=CC(N=C=O)NC(C)=O	CC(=O)NC(N=C=O)C1CC=CCC1	-171
trifluoromethyl	C=CC(N=C=O)C(F)(F)F	O=C=NC(C1CC=CCC1)C(F)(F)F	-170
chloromethyl	C=CC(CCl)N=C=O	O=C=NC(CCl)C1CC=CCC1	-170
isopropyl	C=CC(N=C=O)C(C)C	CC(C)C(N=C=O)C1CC=CCC1	-169
ethyl	C=CC(CC)N=C=O	CCC(N=C=O)C1CC=CCC1	-169
methylsulfonyl	C=CC(N=C=O)S(C)(=O)=O	CS(=O)(=O)C(N=C=O)C1CC=CCC1	-169
hydroxymethyl	C=CC(CO)N=C=O	O=C=NC(CO)C1CC=CCC1	-167
benzyl	C=CC(Cc1ccccc1)N=C=O	O=C=NC(Cc1ccccc1)C1CC=CCC1	-167
tert-butyl	C=CC(N=C=O)C(C)(C)C	CC(C)(C)C(N=C=O)C1CC=CCC1	-157